Electron affinities of radicals (computed, isolated molecules, 298.15 K, ±2 kJ/mol)

radical	anion	electron affinity (kJ/mol)
[O]C(=O)CNC(=O)CF	O=C([O-])CNC(=O)CF	396.6
O=C(O)[CH]NC(=O)CF	O=C(O)[CH-]NC(=O)CF	184.9
O=C(O)C[N]C(=O)CF	O=C(O)C[N-]C(=O)CF	375.8
O=C(O)CNC(=O)[CH]F	O=C(O)CNC(=O)[CH-]F	240.0
[O]C(=O)CNC(=O)CN[N+](=O)[O-]	O=C([O-])CNC(=O)CN[N+](=O)[O-]	433.5
O=C(O)[CH]NC(=O)CN[N+](=O)[O-]	O=C(O)[CH-]NC(=O)CN[N+](=O)[O-]	224.8
O=C(O)C[N]C(=O)CN[N+](=O)[O-]	O=C(O)C[N-]C(=O)CN[N+](=O)[O-]	421.4
O=C(O)CNC(=O)[CH]N[N+](=O)[O-]	O=C(O)CNC(=O)[CH-]N[N+](=O)[O-]	267.5
[O]C(=O)CNC(=O)CO	O=C([O-])CNC(=O)CO	413.2
O=C(O)[CH]NC(=O)CO	O=C(O)[CH-]NC(=O)CO	197.9
O=C(O)C[N]C(=O)CO	O=C(O)C[N-]C(=O)CO	380.9
O=C(O)CNC(=O)[CH]O	O=C(O)CNC(=O)[CH-]O	205.1
[O]CC(=O)NCC(=O)O	O=C(O)CNC(=O)C[O-]	311.7
O=C(O)CNC(=O)[CH]OP(=O)(O)O	O=C(O)CNC(=O)[CH-]OP(=O)(O)O	302.0
[O]P(=O)(O)OCC(=O)NCC(=O)O	O=C(O)CNC(=O)COP(=O)([O-])O	494.9